## Bonds broken and formed (calculated, isolated molecules, 298.15 K, bond dissociation enthalpies in kcal/mol, machine-learned potential, ±0.5 kcal/mol)

O=CCOB(O)O + hydrogen sulfide (S) -> O=CS + COB(O)O
Broken: C-C in O=CCOB(O)O 79.9, S-H in hydrogen sulfide (S) 90.9
Formed: C-S in O=CS 73.9, C-H in COB(O)O 97.6
ΔH = 170.8 - 171.5 = -0.7 kcal/mol

COC(=O)c1cc(C)nc(N)c1 + chlorine (ClCl) -> hydrogen chloride (Cl) + COC(=O)c1cc(C)nc(N)c1Cl
Broken: H-C in COC(=O)c1cc(C)nc(N)c1 114.5, Cl-Cl in chlorine (ClCl) 57.8
Formed: H-Cl in hydrogen chloride (Cl) 103.0, C-Cl in COC(=O)c1cc(C)nc(N)c1Cl 94.3
ΔH = 172.3 - 197.3 = -25.0 kcal/mol